Computed isomers of C7H13NO5 (isolated molecules, 298.15 K, ±1 kJ/mol)

isomer: enthalpy above the lowest of these (kJ/mol)
- CC(=O)N[C@@H](O)[C@H](O)COC(C)=O: 2
- CC(=O)N[C@@H](O)[C@@H](O)COC(C)=O: 0